# Geometry and vibrations of NCCCc1ccc([N+](=O)[O-])cc1, C9H12N2O2, computed (gas phase, Å, at the energy minimum)

25
NCCCc1ccc([N+](=O)[O-])cc1
H -0.92 -1.73 1.43
N -1.97 0.48 2.42
C -2.20 0.72 1.00
C 1.53 -0.16 -2.05
H 0.84 -0.16 1.76
C 0.16 -0.82 -0.16
H 1.74 -0.14 -3.11
H -3.10 1.32 0.80
H -3.18 -1.14 0.61
H -2.79 0.05 2.83
H -0.25 -1.32 -2.21
H -1.84 1.36 2.91
H -2.49 -0.38 -0.81
C 0.42 -0.81 -1.53
O 3.72 1.18 -2.92
C 1.05 -0.16 0.69
C -1.07 -1.49 0.38
O 4.30 1.74 -0.91
H -1.35 1.29 0.62
C 2.17 0.50 0.20
C 2.38 0.49 -1.17
H 2.86 1.01 0.85
N 3.56 1.19 -1.70
C -2.31 -0.59 0.24
H -1.25 -2.42 -0.16

Harmonic vibrations (cm^-1): 32, 47, 60, 74, 157, 164, 232, 255, 289, 338, 365, 394, 419, 482, 529, 542, 631, 641, 708, 761, 768, 814, 844, 854, 870, 881, 899, 965, 986, 1000, 1028, 1036, 1059, 1102, 1122, 1134, 1154, 1197, 1210, 1236, 1312, 1316, 1336, 1349, 1373, 1386, 1390, 1433, 1450, 1484, 1496, 1522, 1535, 1582, 1649, 1654, 1659, 2998, 3026, 3054, 3066, 3080, 3114, 3180, 3192, 3233, 3234, 3499, 3585
Zero-point energy: 541 kJ/mol
Entropy at 298.15 K (vibrations below 60 cm^-1 counted as 60): 461.4 J/(mol K)
Rotational constants (GHz): 1.898, 0.384, 0.348